Geometry, computed (isolated molecules, Å, at the energy minimum)

19
C7H8F2O2
F -1.371 0.225 2.462
O 1.919 2.735 1.148
H 0.669 1.613 2.334
C 1.299 1.520 1.447
C 0.450 1.050 0.284
H 2.039 0.742 1.659
H 1.658 2.949 0.242
F 0.413 -1.026 2.502
O 0.432 1.716 -0.734
C -0.866 -1.597 -2.986
C -0.690 -0.970 -0.654
C -0.318 -0.221 0.405
H -1.240 -1.882 -0.440
H 0.145 0.137 -2.339
C -0.691 -0.725 1.762
C -0.419 -0.739 -2.059
H -1.314 -1.616 1.712
H -1.447 -2.467 -2.710
H -0.666 -1.444 -4.036

Structure: C=C/C=C(\C(=O)CO)C(F)F

25
C10H12O3
C -0.328 -1.571 -1.609
C 0.535 -1.138 1.628
C 0.520 2.167 -1.768
H 0.027 2.608 -0.915
H 0.880 -0.494 3.768
C -0.998 0.266 0.037
O -0.999 -2.413 -1.061
O 0.454 -1.869 -2.669
H -1.553 -1.479 1.105
H 0.888 0.355 -2.869
C 1.240 2.922 -2.610
H 0.311 -2.808 -2.837
H 1.306 -0.433 1.315
C -0.294 -0.142 -1.227
H 0.814 -2.140 1.315
O -1.578 1.331 0.100
C -1.007 0.011 2.625
C 0.132 -0.917 3.104
H -0.700 1.055 2.593
H -1.970 -0.060 3.124
H -0.260 -1.833 3.543
C -0.878 -0.635 1.232
H 1.361 3.983 -2.450
C 0.377 0.744 -1.997
H 1.719 2.489 -3.478

Structure: C=C/C=C(/C(=O)O)C(=O)C1CCC1

15
C5H4N2O4
O -0.354 -1.602 -2.618
H 1.587 -1.867 -0.898
C 1.086 -0.326 0.480
O -1.773 1.783 0.006
N 0.062 0.627 0.747
C -0.238 -1.008 -1.577
O 2.161 -0.266 1.001
C -0.970 0.901 -0.164
C 0.096 1.435 1.928
O 0.783 1.189 2.872
C 0.693 -1.422 -0.473
H -0.604 2.269 1.853
H 0.178 -2.191 0.109
N -1.002 0.110 -1.295
H -1.706 0.368 -1.971

Structure: O=CN1C(=O)CC(=O)NC1=O

24
C10H14
C -1.487 2.439 -0.510
H -0.059 -2.442 0.397
H -1.341 -1.430 -1.470
H 2.136 -3.379 -0.312
C 0.798 -1.772 0.270
C -1.063 0.061 0.143
H -1.643 2.159 -1.544
C -1.223 1.503 0.413
H 1.033 0.280 -0.483
C 1.780 -2.424 -0.697
H -0.869 0.219 -2.073
H 0.730 -1.105 2.333
H 2.290 -0.866 1.544
H 1.804 -2.481 2.058
C 0.279 -0.477 -0.299
C 1.440 -1.545 1.633
C -1.584 3.827 -0.201
H 2.648 -1.779 -0.846
H -1.093 1.819 1.442
H -1.750 6.044 0.252
H 1.318 -2.596 -1.669
C -0.882 -0.477 -1.249
C -1.672 5.009 0.034
H -1.591 -0.587 0.833

Structure: C#C/C=C/[C@H]1C[C@@H]1C(C)C

22
C10H9NO2
O -2.313 -1.661 -0.290
H -0.586 0.691 2.638
C 1.527 0.934 -0.002
C -1.539 -1.500 -1.379
H -1.950 -3.261 -2.475
C 2.487 1.762 0.567
C -1.916 -2.183 -2.647
H -0.328 -1.301 -3.274
N -0.512 -0.742 -1.205
H 3.095 2.843 2.320
O -0.993 -1.881 -3.662
C 0.414 0.535 0.738
H 1.118 2.148 3.639
C -1.690 -0.913 0.676
H -2.919 -1.863 -2.941
C -0.587 -0.343 0.134
H 1.630 0.589 -1.020
H 3.346 2.064 -0.016
H -2.146 -0.908 1.646
C 0.277 0.982 2.055
C 2.348 2.200 1.878
C 1.237 1.807 2.621

Structure: OCc1nc(-c2ccccc2)co1

17
C4H10ClNO
H -1.877 -0.789 0.719
C -1.248 -0.969 -1.085
O -2.136 -1.316 -0.044
H -1.569 -0.066 -1.610
H 0.596 1.978 -0.516
C 0.152 -0.783 -0.533
Cl 1.240 -0.375 -1.972
H 0.544 -1.728 -0.170
H 1.670 -0.899 1.561
H 1.367 0.741 2.146
H 2.300 0.493 0.656
C 1.460 0.124 1.255
H -1.239 -1.786 -1.801
H -0.205 2.122 1.062
C -0.146 1.530 0.152
H -1.117 1.557 -0.335
N 0.209 0.164 0.515

Structure: CN(C)[C@H](Cl)CO